# Vibrations (computed, gas phase, harmonic)

## CS(=O)(=O)[C@H]1CC[C@H](S(N)(=O)=O)C1, C6H13NO4S2

Vibrational wavenumbers, cm⁻¹: 30, 54, 66, 121, 139, 189, 201, 206, 242, 248, 266, 321, 325, 383, 388, 430, 498, 508, 512, 539, 609, 628, 663, 714, 769, 795, 850, 900, 920, 942, 952, 963, 971, 991, 1037, 1084, 1086, 1099, 1170, 1177, 1181, 1200, 1214, 1281, 1283, 1299, 1322, 1347, 1351, 1360, 1364, 1375, 1400, 1463, 1463, 1486, 1487, 1505, 1593, 3063, 3066, 3068, 3082, 3105, 3107, 3125, 3139, 3142, 3168, 3177, 3541, 3654
Zero-point energy: 5.666 eV
Entropy at 298.15 K (vibrations below 60 cm^-1 counted as 60): 487.0 J/(mol K)
Rotational constants (GHz): 1.548, 0.352, 0.337

## C#C[C@H]1CCC[C@H](Cl)N1, C7H10ClN

Vibrational wavenumbers, cm⁻¹: 90, 135, 143, 213, 286, 342, 376, 434, 458, 518, 534, 549, 645, 671, 704, 762, 823, 876, 903, 944, 972, 1070, 1076, 1096, 1114, 1162, 1212, 1227, 1282, 1293, 1332, 1358, 1372, 1386, 1398, 1415, 1478, 1490, 1502, 1509, 2181, 2988, 3044, 3051, 3052, 3099, 3109, 3118, 3142, 3464, 3559
Zero-point energy: 4.337 eV
Entropy at 298.15 K (vibrations below 60 cm^-1 counted as 60): 382.5 J/(mol K)
Rotational constants (GHz): 2.268, 0.971, 0.795

## C#C[C@H]1CCC[C@@H](Cl)N1, C7H10ClN

Vibrational wavenumbers, cm⁻¹: 111, 118, 142, 244, 264, 314, 349, 398, 452, 517, 530, 563, 648, 670, 793, 809, 843, 885, 914, 954, 976, 1057, 1079, 1112, 1144, 1158, 1184, 1233, 1281, 1295, 1333, 1340, 1364, 1380, 1388, 1407, 1475, 1486, 1490, 1502, 2180, 2933, 2990, 3026, 3055, 3059, 3092, 3110, 3116, 3463, 3528
Zero-point energy: 4.324 eV
Entropy at 298.15 K (vibrations below 60 cm^-1 counted as 60): 383.3 J/(mol K)
Rotational constants (GHz): 2.254, 0.900, 0.671

## OB(O)c1ccc(Cc2ccccc2)cc1, C13H13BO2

Vibrational wavenumbers, cm⁻¹: 8, 19, 30, 43, 96, 139, 210, 248, 267, 334, 349, 402, 410, 430, 458, 473, 495, 527, 574, 604, 628, 647, 663, 682, 710, 743, 764, 813, 840, 849, 858, 866, 925, 942, 968, 987, 995, 1002, 1005, 1019, 1029, 1041, 1050, 1099, 1125, 1134, 1172, 1194, 1199, 1210, 1227, 1234, 1294, 1320, 1339, 1362, 1365, 1389, 1409, 1445, 1482, 1490, 1533, 1554, 1609, 1633, 1653, 1660, 3035, 3080, 3142, 3170, 3170, 3173, 3176, 3186, 3195, 3196, 3207, 3860, 3897
Zero-point energy: 6.370 eV
Entropy at 298.15 K (vibrations below 60 cm^-1 counted as 60): 494.3 J/(mol K)
Rotational constants (GHz): 1.371, 0.220, 0.210

## NCN1CCN(Cl)CC1, C5H12ClN3

Vibrational wavenumbers, cm⁻¹: 74, 125, 192, 234, 268, 294, 318, 335, 386, 438, 478, 504, 578, 726, 791, 862, 869, 912, 929, 969, 1030, 1062, 1089, 1133, 1142, 1158, 1165, 1212, 1221, 1268, 1300, 1312, 1330, 1361, 1382, 1391, 1399, 1416, 1440, 1489, 1495, 1500, 1509, 1514, 1669, 2939, 2946, 2963, 3004, 3004, 3076, 3082, 3089, 3112, 3114, 3519, 3611
Zero-point energy: 5.004 eV
Entropy at 298.15 K (vibrations below 60 cm^-1 counted as 60): 389.1 J/(mol K)
Rotational constants (GHz): 4.072, 0.668, 0.601

## COCCCCC#N, C6H11NO

Vibrational wavenumbers, cm⁻¹: 38, 79, 102, 138, 214, 236, 269, 326, 378, 396, 516, 601, 736, 830, 867, 926, 977, 1003, 1072, 1108, 1123, 1173, 1187, 1196, 1227, 1254, 1281, 1328, 1355, 1385, 1407, 1431, 1481, 1483, 1489, 1497, 1500, 1515, 1538, 2294, 2979, 2994, 3016, 3049, 3050, 3062, 3070, 3096, 3113, 3120, 3141
Zero-point energy: 4.504 eV
Entropy at 298.15 K (vibrations below 60 cm^-1 counted as 60): 397.0 J/(mol K)
Rotational constants (GHz): 3.676, 1.038, 0.993